Tautomeric equilibria, calculated (isolated molecules, 298.15 K, machine-learned potential, ±2 kJ/mol)

tautomer A	tautomer B	ΔH (A to B) (kJ/mol)	ΔG (A to B) (kJ/mol)	B at equilibrium (%)
CN(C)C(=O)CCc1ccccc1	CN(C)C(O)=CCc1ccccc1	101	103	<1
CS(=O)(=O)c1csc(C(N)=O)n1	CS(=O)(=O)c1csc(C(=N)O)n1	57	58	<1
NCc1cccc(NC(=O)CCO)c1	NCc1cccc(NC(O)=CCO)c1	111	109	<1
NCc1cccc(NC(=O)CCO)c1	NCc1cccc(N=C(O)CCO)c1	46	46	<1